# Proton affinities of CSCC(C)(C)[N+](=O)[O-] (computed, isolated molecules, 298.15 K, ±0.5 kcal/mol)

ion formed,atom,proton affinity (kcal/mol)
C[SH+]CC(C)(C)[N+](=O)[O-],S,199.2